Relaxed molecules: calculated positions (Å); atoms in the order of the SMILES, hydrogens last

**N#CCSC(=O)CCc1ccccc1**

25
N#CCSC(=O)CCc1ccccc1
N -2.046 1.015 2.674
C -1.501 1.866 2.113
C -0.818 2.934 1.390
S -0.144 2.365 -0.187
C 1.285 1.521 0.455
O 1.557 1.515 1.629
C 2.083 0.790 -0.596
C 1.991 -0.727 -0.360
C 0.580 -1.225 -0.515
C 0.089 -1.572 -1.774
C -1.238 -1.953 -1.937
C -2.094 -1.984 -0.840
C -1.614 -1.641 0.419
C -0.284 -1.268 0.579
H -1.519 3.735 1.167
H -0.001 3.317 1.997
H 3.117 1.125 -0.507
H 1.714 1.040 -1.591
H 2.647 -1.223 -1.076
H 2.363 -0.944 0.640
H 0.752 -1.548 -2.630
H -1.603 -2.225 -2.917
H -3.127 -2.275 -0.967
H -2.272 -1.645 1.276
H 0.080 -0.995 1.561

**C=CO[C@H](/C=C/OC(C)=O)Oc1ccccc1**

31
C=CO[C@H](/C=C/OC(C)=O)Oc1ccccc1
C 2.726 0.059 -1.633
C 1.488 0.122 -1.158
O 1.260 0.319 0.180
C -0.071 0.139 0.609
C -0.528 -1.284 0.539
C 0.317 -2.295 0.377
O -0.176 -3.580 0.358
C 0.736 -4.588 0.214
C 0.035 -5.909 0.182
O 1.916 -4.406 0.124
O -0.990 0.891 -0.143
C -1.029 2.250 0.067
C -2.140 2.900 -0.465
C -2.278 4.270 -0.302
C -1.313 4.997 0.393
C -0.207 4.339 0.911
C -0.049 2.963 0.748
H 3.583 0.134 -0.981
H 2.879 -0.065 -2.693
H 0.605 0.055 -1.778
H -0.068 0.501 1.640
H -1.586 -1.462 0.664
H 1.383 -2.201 0.249
H 0.770 -6.704 0.136
H -0.588 -6.016 1.068
H -0.617 -5.950 -0.688
H -2.881 2.317 -0.991
H -3.144 4.769 -0.712
H -1.424 6.064 0.521
H 0.554 4.894 1.441
H 0.836 2.474 1.122

**COCNC(=O)[C@H](C)N**

21
COCNC(=O)[C@H](C)N
C -1.572 -2.152 0.819
O -0.242 -2.493 1.168
C 0.482 -1.400 1.667
N 0.789 -0.411 0.669
C 0.077 0.732 0.522
O -0.848 1.063 1.244
C 0.486 1.597 -0.667
C -0.549 1.409 -1.768
N 1.809 1.230 -1.170
H -2.096 -1.713 1.669
H -1.596 -1.440 -0.008
H -2.062 -3.072 0.517
H 1.408 -1.814 2.056
H -0.072 -0.892 2.458
H 1.493 -0.584 -0.031
H 0.432 2.628 -0.307
H -1.544 1.618 -1.383
H -0.518 0.385 -2.140
H -0.347 2.086 -2.598
H 1.932 1.579 -2.110
H 2.538 1.643 -0.603

**COC(=O)C[C@H](C#N)[S@](C)=O**

20
COC(=O)C[C@H](C#N)[S@](C)=O
C -1.709 2.776 1.812
O -0.861 1.638 1.596
C -0.684 1.317 0.312
O -1.187 1.904 -0.611
C 0.250 0.140 0.178
C 0.186 -0.450 -1.221
C -0.944 -1.343 -1.430
N -1.796 -2.111 -1.573
S 1.757 -1.331 -1.651
C 1.620 -2.678 -0.471
O 2.830 -0.442 -1.155
H -1.292 3.652 1.324
H -1.742 2.911 2.886
H -2.701 2.581 1.415
H 0.016 -0.593 0.947
H 1.271 0.495 0.349
H 0.139 0.359 -1.950
H 0.725 -3.261 -0.679
H 1.614 -2.274 0.538
H 2.507 -3.288 -0.619